**Conformers of CCO[C@]1(C(=O)OCCO)SCC[C@H]1C(=O)O, computed (isolated molecules, atoms numbered as in the SMILES, hydrogens last, ±0.004 eV)**

{"conformer": "1", "shape": "C1-C2-O3-C4 -163°; C2-O3-C4-C5 -170°; O3-C4-C5-O6 -147°; C4-C5-O7-C8 164°; C5-O7-C8-C9 -157°; hydrogen bond O10-H···O16 2.10 Å; hydrogen bond O17-H···O10 1.95 Å", "relative_energy_ev": 0.000}
{"conformer": "2", "shape": "C1-C2-O3-C4 178°; C2-O3-C4-C5 58°; O3-C4-C5-O6 -126°; C4-C5-O7-C8 -179°; C5-O7-C8-C9 -81°; hydrogen bond O10-H···O6 1.95 Å", "relative_energy_ev": 0.015}
{"conformer": "3", "shape": "C1-C2-O3-C4 -159°; C2-O3-C4-C5 -176°; O3-C4-C5-O6 9°; C4-C5-O7-C8 -178°; C5-O7-C8-C9 83°; hydrogen bond O10-H···O16 1.96 Å", "relative_energy_ev": 0.051}
{"conformer": "4", "shape": "C1-C2-O3-C4 170°; C2-O3-C4-C5 167°; O3-C4-C5-O6 163°; C4-C5-O7-C8 173°; C5-O7-C8-C9 -73°; hydrogen bond O10-H···O16 2.22 Å", "relative_energy_ev": 0.062}
{"conformer": "5", "shape": "C1-C2-O3-C4 -162°; C2-O3-C4-C5 -176°; O3-C4-C5-O6 140°; C4-C5-O7-C8 -175°; C5-O7-C8-C9 84°", "relative_energy_ev": 0.183}